## Calculated reaction energies (isolated molecules, 298.15 K, machine-learned potential, ±0.03 eV)

reaction: ΔH (eV)
CC(=O)Nc1cscc1OC(C)=O + water (O) -> CC(=O)Nc1cscc1O + acetic acid (CC(=O)O): -0.127
CC(=O)Nc1cscc1OC(C)=O + chlorine (ClCl) -> CC(=O)Nc1csc(Cl)c1OC(C)=O + hydrogen chloride (Cl): -1.032
CC(=O)Nc1cscc1OC(C)=O + methane (C) -> ethane (CC) + CC(=O)Nc1cscc1OC=O: 0.443
CC(=O)Nc1cscc1OC(C)=O + chlorine (ClCl) -> CC(=O)Nc1c(OC(C)=O)csc1Cl + hydrogen chloride (Cl): -0.993
CC(=O)Nc1cscc1OC(C)=O + methane (C) -> ethane (CC) + CC(=O)Oc1cscc1NC=O: 0.386
CC(=O)Nc1cscc1OC(C)=O + chlorine (ClCl) -> CC(=O)Oc1cscc1NC(=O)CCl + hydrogen chloride (Cl): -1.172
CC(=O)Nc1cscc1OC(C)=O + water (O) -> acetic acid (CC(=O)O) + CC(=O)Oc1cscc1N: 0.140
CC(=O)Nc1cscc1S(C)(=O)=O + chlorine (ClCl) -> CC(=O)Nc1c(S(C)(=O)=O)csc1Cl + hydrogen chloride (Cl): -0.908
CC(=O)Nc1cscc1S(C)(=O)=O + chlorine (ClCl) -> CC(=O)Nc1csc(Cl)c1S(C)(=O)=O + hydrogen chloride (Cl): -0.971
CC(=O)Nc1cscc1S(C)(=O)=O + chlorine (ClCl) -> CC(=O)Nc1cscc1S(=O)(=O)CCl + hydrogen chloride (Cl): -1.003
CC(=O)Nc1cscc1S(C)(=O)=O + nitric acid (O[N+](=O)[O-]) -> CC(=O)Nc1csc([N+](=O)[O-])c1S(C)(=O)=O + water (O): -0.808
CC(=O)Nc1cscc1S(C)(=O)=O + methane (C) -> ethane (CC) + CS(=O)(=O)c1cscc1NC=O: 0.402
CC(=O)Nc1cscc1S(C)(=O)=O + chlorine (ClCl) -> CS(=O)(=O)c1cscc1NC(=O)CCl + hydrogen chloride (Cl): -1.115
CC(=O)Nc1cscc1S(C)(=O)=O + water (O) -> acetic acid (CC(=O)O) + CS(=O)(=O)c1cscc1N: 0.142